**Reaction enthalpies from bond strengths, computed (isolated molecules, 298.15 K, bond dissociation enthalpies in kJ/mol, ±2 kJ/mol)**

N#CCOC(=O)NC[N+](=O)[O-] + chloromethane (CCl) → COC(=O)NC[N+](=O)[O-] + N#CCCl
Broken: O-C in N#CCOC(=O)NC[N+](=O)[O-] 329.1, C-Cl in chloromethane (CCl) 349.7
Formed: O-C in COC(=O)NC[N+](=O)[O-] 378.8, C-Cl in N#CCCl 297.3
ΔH = 678.8 - 676.1 = 2.7 kJ/mol